Isomers (calculated, isolated molecules, 298.15 K)

**C7H13NO (±0.8 kJ/mol)**

isomer,relative enthalpy (kJ/mol)
C1C[C@H]2COCC[C@@H]2N1,9.7
C1C[C@H]2COCC[C@H]2N1,0.0

**C11H20BN5O5 (±1.3 kJ/mol)**

isomer,relative enthalpy (kJ/mol)
CN[C@]1(B(O)O)[C@H](NCc2c[nH]nn2)C[C@@]1(OCO)C(C)=O,11.8
CN[C@]1(B(O)O)[C@H](NCc2c[nH]nn2)C[C@]1(OCO)C(C)=O,8.3
CN[C@]1(B(O)O)[C@@H](NCc2c[nH]nn2)C[C@@]1(OCO)C(C)=O,7.9
CN[C@]1(B(O)O)[C@@H](NCc2c[nH]nn2)C[C@]1(OCO)C(C)=O,0.0

**C14H21N3O3S3 (±4 kJ/mol)**

isomer,relative enthalpy (kJ/mol)
CS[C@]12CCC[C@H](/N=N/c3cncs3)[C@@H]1C[C@H](S(C)(=O)=O)[C@@H]2O,156.7
Cn1ncc(OCCOC(=O)[C@H]2SCCC[C@@H]3CCS[C@@H]3S2)n1,119.2
CCO[C@H]1CC[C@@]2(C(=O)Oc3nc(S)n[nH]3)SC[C@H](S)C[C@@H]2C1,0.0